Enthalpies of isomers of C6H6F6O2S, computed (gas phase, 298.15 K, machine-learned potential, ±1 kJ/mol)

isomer: relative enthalpy (kJ/mol)
CS(=O)(=O)[C@H]1[C@H](C(F)(F)F)[C@@]1(F)C(F)F: 0.0
CS(=O)(=O)[C@H]1[C@H](C(F)(F)F)[C@]1(F)C(F)F: 5.6
CS(=O)(=O)[C@H]1[C@@H](C(F)(F)F)[C@@]1(F)C(F)F: 21.5
CS(=O)(=O)[C@H]1[C@@H](C(F)(F)F)[C@]1(F)C(F)F: 28.8